# Geometry of O=C(Oc1cccnc1O)[C@H]1SCN[C@H]2CCNCC[C@@H]21, C14H19N3O3S, calculated (gas phase, Å, at the energy minimum)

40
O=C(Oc1cccnc1O)[C@H]1SCN[C@H]2CCNCC[C@@H]21
C 1.991 2.883 1.301
C -1.773 -2.647 -1.415
N 3.393 1.042 0.503
C -1.617 -3.821 -2.113
C 0.930 0.947 0.022
H 1.309 4.227 2.837
H 1.936 0.841 1.916
C 0.938 -0.578 -0.128
H 4.608 -0.589 0.052
H 3.013 3.217 1.490
O -3.153 -0.848 -0.767
N -0.275 2.964 2.480
C -0.125 -1.038 -1.096
H -0.222 0.891 2.562
C -0.465 1.442 0.462
H 1.145 1.360 -0.967
H 3.445 -0.831 1.364
C -3.872 -3.578 -2.849
C -3.005 -1.987 -1.469
O -0.751 -2.155 -0.622
O -0.389 -0.525 -2.144
C 1.159 3.186 2.550
H -0.705 3.694 1.926
H -1.769 1.586 2.151
H -0.679 2.386 -0.045
H 1.615 3.451 0.445
H -4.734 -3.911 -3.410
C -2.697 -4.306 -2.852
S 2.504 -1.208 -0.819
H -2.621 -5.222 -3.416
C -0.698 1.670 1.962
H 3.574 1.492 -0.388
H -1.224 0.746 0.099
H -4.051 -0.545 -0.944
H -0.669 -4.337 -2.077
N -4.029 -2.434 -2.166
H 0.762 -1.061 0.835
H 1.553 2.577 3.370
C 3.596 -0.373 0.386
C 2.052 1.391 0.974

Rotational constants (GHz): 0.547, 0.168, 0.135